**Tautomeric equilibria, calculated (isolated molecules, 298.15 K, from a machine-learned potential, ±0.4 kcal/mol)**

tautomer A: tautomer B; ΔH (A to B) (kcal/mol); ΔG (A to B) (kcal/mol); B at equilibrium (%)
- O=C(C(O)=Cc1ccccc1)C(F)(F)F: O=C(Cc1ccccc1)C(=O)C(F)(F)F; 3.6; 3.0; <1
- O=C(Cl)C(O)=CCl: O=C(Cl)C(=O)CCl; 0.1; -0.7; 76
- O=C(O)C(=O)C(O)=CCl: O=C(O)C(=O)C(=O)CCl; 2.7; 1.7; 6